Distorted molecules, calculated positions (nm) and forces (kJ/mol/nm, ±9). Atoms in the order of the SMILES, hydrogens last

# CC(=O)O[C@](O)(C#N)Cc1ccccc1

Energy above the relaxed shape: 158.7 kJ/mol

C1: at (-0.1166, -0.2718, 0.1933); force (537, -2466, 2362)
C2: at (-0.1383, -0.1301, 0.2045); force (-1217, 3640, -1245)
O3: at (-0.2358, -0.0716, 0.2491); force (177, -931, 675)
O4: at (-0.0465, -0.0550, 0.1398); force (1162, -313, 142)
C5: at (-0.0634, 0.0923, 0.1345); force (1609, -1609, 1196)
O6: at (-0.0680, 0.1476, 0.2620); force (-3524, -1538, 263)
C7: at (-0.1788, 0.1103, 0.0524); force (-5770, 2682, -3751)
N8: at (-0.2730, 0.1457, -0.0162); force (4287, -1770, 3029)
C9: at (0.0643, 0.1416, 0.0670); force (457, 203, 3571)
C10: at (0.0935, 0.0859, -0.0595); force (-897, 993, -4156)
C11: at (0.1632, -0.0275, -0.0831); force (1356, -1993, -2008)
C12: at (0.1945, -0.0831, -0.2131); force (-3992, 6305, 1091)
C13: at (0.1454, -0.0079, -0.3250); force (1647, -2649, 14)
C14: at (0.0718, 0.1060, -0.3065); force (-647, 1077, 300)
C15: at (0.0462, 0.1531, -0.1752); force (-293, 104, -1098)
H16: at (-0.0156, -0.2969, 0.2444); force (-1569, 221, -954)
H17: at (-0.1176, -0.3094, 0.0914); force (124, 238, -38)
H18: at (-0.2007, -0.3200, 0.2529); force (1175, 370, -808)
H19: at (-0.1614, 0.1085, 0.2978); force (2940, 1243, -832)
H20: at (0.0558, 0.2486, 0.0654); force (8, 534, -128)
H21: at (0.1452, 0.1164, 0.1409); force (-713, 249, -501)
H22: at (0.2038, -0.0792, -0.0016); force (440, -713, 1186)
H23: at (0.2506, -0.1635, -0.2144); force (2465, -3687, -549)
H24: at (0.1711, -0.0471, -0.4263); force (-392, 547, 802)
H25: at (0.0345, 0.1603, -0.3967); force (275, -375, 1060)
H26: at (-0.0154, 0.2438, -0.1704); force (355, -359, 376)

# C=CC/N=C/C=C\C=O

Energy above the relaxed shape: 83.7 kJ/mol

C1: at (0.2482, 0.0614, -0.1712); force (-353, -3762, -1558)
C2: at (0.2442, 0.1368, -0.0665); force (248, 2844, 2772)
C3: at (0.1592, 0.1098, 0.0599); force (19, 1626, -1823)
N4: at (0.0992, -0.0184, 0.0547); force (-3379, -200, 25)
C5: at (-0.0331, -0.0170, 0.0490); force (1102, 316, 16)
C6: at (-0.1033, -0.1450, 0.0464); force (-114, -1676, 268)
C7: at (-0.2397, -0.1691, 0.0438); force (2540, 3819, 360)
C8: at (-0.3418, -0.0565, 0.0479); force (822, -4670, -649)
O9: at (-0.4573, -0.0876, 0.0432); force (-1555, 365, 185)
H10: at (0.3132, 0.0727, -0.2557); force (81, 619, -218)
H11: at (0.1985, -0.0420, -0.1711); force (467, 1687, 131)
H12: at (0.2983, 0.2376, -0.0605); force (-655, -1532, -232)
H13: at (0.2198, 0.1149, 0.1473); force (662, 103, 631)
H14: at (0.0873, 0.1971, 0.0632); force (324, -845, 192)
H15: at (-0.0965, 0.0779, 0.0465); force (1096, -961, 50)
H16: at (-0.0310, -0.2336, 0.0540); force (-1169, 1271, -285)
H17: at (-0.2713, -0.2665, 0.0457); force (-1021, -1956, -7)
H18: at (-0.3081, 0.0395, 0.0457); force (886, 2954, 143)